**Deprotonation enthalpies (computed, gas phase, 298.15 K, ±2 kJ/mol)**

**CN(C)CCCCC=O**

ion formed: atom; deprotonation enthalpy (kJ/mol)
- CN(C)CCC[CH-]C=O: C; 1522

**CN(C)CCCCCN**

- CN(C)CCCCC[NH-]: N; 1641